Calculated bond lengths and angles (gas phase, atoms numbered as in the SMILES, hydrogens last)

CCO[C@@H]1NC[C@@H]2C[C@H]2[C@H]1C(=O)CC1CC1

bond: length (Å)
C1-C2: 1.508
C2-O3: 1.423
O3-C4: 1.400
C4-N5: 1.474
N5-C6: 1.496
C6-C7: 1.508
C7-C8: 1.507
C8-C9: 1.506
C9-C10: 1.516
C10-C11: 1.512
C11=O12: 1.213
C11-C13: 1.513
C13-C14: 1.499
C14-C15: 1.501
C15-C16: 1.506
C10-C4: 1.564
C16-C14: 1.500
C9-C7: 1.502

angle: value (degrees)
C1-C2-O3: 107.8
C2-O3-C4: 113.5
O3-C4-N5: 109.4
O3-C4-C10: 106.2
N5-C4-C10: 115.8
C4-N5-C6: 115.3
N5-C6-C7: 106.3
C6-C7-C8: 140.6
C6-C7-C9: 107.7
C8-C7-C9: 60.1
C7-C8-C9: 59.8
C8-C9-C10: 140.2
C8-C9-C7: 60.1
C10-C9-C7: 108.4

CCO[C@@H]1NCC[C@H](CN2C[C@@H](F)c3c[nH]nc32)N1

bond: length (Å)
C1-C2: 1.509
C2-O3: 1.421
O3-C4: 1.393
C4-N5: 1.455
N5-C6: 1.463
C6-C7: 1.525
C7-C8: 1.526
C8-C9: 1.520
C9-N10: 1.456
N10-C11: 1.473
C11-C12: 1.541
C12-F13: 1.399
C12-C14: 1.484
C14:C15: 1.374
C15:N16: 1.354
N16:N17: 1.371
N17:C18: 1.320
C8-N19: 1.463
N19-C4: 1.447
C18-N10: 1.380
C18:C14: 1.403

angle: value (degrees)
C1-C2-O3: 107.6
C2-O3-C4: 113.6
O3-C4-N5: 109.5
O3-C4-N19: 106.0
N5-C4-N19: 115.8
C4-N5-C6: 110.8
N5-C6-C7: 112.6
C6-C7-C8: 109.5
C7-C8-C9: 112.7
C7-C8-N19: 112.6
C9-C8-N19: 108.3
C8-C9-N10: 111.8
C9-N10-C11: 119.0
C9-N10-C18: 120.5

CCO[C@@H]1NCC[C@H](CN2C[C@H](F)c3c[nH]nc32)N1

bond: length (Å)
C1-C2: 1.509
C2-O3: 1.431
O3-C4: 1.394
C4-N5: 1.452
N5-C6: 1.460
C6-C7: 1.518
C7-C8: 1.518
C8-C9: 1.516
C9-N10: 1.454
N10-C11: 1.475
C11-C12: 1.540
C12-F13: 1.398
C12-C14: 1.483
C14:C15: 1.374
C15:N16: 1.354
N16:N17: 1.369
N17:C18: 1.321
C8-N19: 1.460
N19-C4: 1.446
C18-N10: 1.388
C18:C14: 1.402

angle: value (degrees)
C1-C2-O3: 107.1
C2-O3-C4: 115.2
O3-C4-N5: 110.5
O3-C4-N19: 111.3
N5-C4-N19: 108.4
C4-N5-C6: 112.0
N5-C6-C7: 108.9
C6-C7-C8: 109.1
C7-C8-C9: 111.6
C7-C8-N19: 108.4
C9-C8-N19: 108.6
C8-C9-N10: 111.6
C9-N10-C11: 116.2
C9-N10-C18: 119.1

CCO[C@@H]1NCC[C@@](F)(C(=O)OCF)C[C@@H](O)[C@@H]1Cl

bond: length (Å)
C1-C2: 1.517
C2-O3: 1.421
O3-C4: 1.408
C4-N5: 1.438
N5-C6: 1.445
C6-C7: 1.524
C7-C8: 1.528
C8-F9: 1.393
C8-C10: 1.527
C10=O11: 1.205
C10-O12: 1.344
O12-C13: 1.405
C13-F14: 1.362
C8-C15: 1.536
C15-C16: 1.543
C16-O17: 1.418
C16-C18: 1.531
C18-Cl19: 1.784
C18-C4: 1.519

angle: value (degrees)
C1-C2-O3: 113.3
C2-O3-C4: 114.2
O3-C4-N5: 113.5
O3-C4-C18: 107.1
N5-C4-C18: 111.3
C4-N5-C6: 117.8
N5-C6-C7: 110.9
C6-C7-C8: 114.2
C7-C8-F9: 107.3
C7-C8-C10: 106.2
C7-C8-C15: 119.8
F9-C8-C10: 107.0
F9-C8-C15: 106.1
C10-C8-C15: 109.8

CCO[C@@H]1NCC[C@@](F)(C(=O)OCF)C[C@@H](O)[C@H]1Cl

bond: length (Å)
C1-C2: 1.508
C2-O3: 1.420
O3-C4: 1.402
C4-N5: 1.451
N5-C6: 1.455
C6-C7: 1.519
C7-C8: 1.516
C8-F9: 1.406
C8-C10: 1.538
C10=O11: 1.196
C10-O12: 1.358
O12-C13: 1.400
C13-F14: 1.364
C8-C15: 1.529
C15-C16: 1.532
C16-O17: 1.417
C16-C18: 1.536
C18-Cl19: 1.799
C18-C4: 1.524

angle: value (degrees)
C1-C2-O3: 108.0
C2-O3-C4: 112.9
O3-C4-N5: 111.0
O3-C4-C18: 107.3
N5-C4-C18: 108.0
C4-N5-C6: 117.5
N5-C6-C7: 112.2
C6-C7-C8: 115.9
C7-C8-F9: 107.8
C7-C8-C10: 108.0
C7-C8-C15: 118.6
F9-C8-C10: 103.9
F9-C8-C15: 105.1
C10-C8-C15: 112.3

CCO[C@@H]1NCC[C@](F)(C(=O)OCF)C[C@@H](O)[C@@H]1Cl

bond: length (Å)
C1-C2: 1.514
C2-O3: 1.424
O3-C4: 1.403
C4-N5: 1.455
N5-C6: 1.465
C6-C7: 1.520
C7-C8: 1.515
C8-F9: 1.389
C8-C10: 1.525
C10=O11: 1.200
C10-O12: 1.351
O12-C13: 1.403
C13-F14: 1.364
C8-C15: 1.527
C15-C16: 1.533
C16-O17: 1.418
C16-C18: 1.529
C18-Cl19: 1.800
C18-C4: 1.534

angle: value (degrees)
C1-C2-O3: 111.8
C2-O3-C4: 113.5
O3-C4-N5: 113.9
O3-C4-C18: 109.1
N5-C4-C18: 111.1
C4-N5-C6: 118.7
N5-C6-C7: 115.8
C6-C7-C8: 115.7
C7-C8-F9: 108.7
C7-C8-C10: 109.0
C7-C8-C15: 115.6
F9-C8-C10: 108.6
F9-C8-C15: 107.0
C10-C8-C15: 107.8